# Conformers of C[C@]12CCOC[C@@H]1CC[C@@H](B(O)O)C2, calculated (isolated molecules, atoms numbered as in the SMILES, hydrogens last, machine-learned potential, ±0.004 eV)

| conformer | shape | relative energy (eV) |
| --- | --- | --- |
| 1 | C9-C10-B11-O12 68°; C10-B11-O12-H30 -179°; C10-B11-O13-H31 -1°; C1 on C2 axial; C14 on C2 equatorial; C8 on C7 equatorial; C1 on C2 axial; C3 on C2 equatorial; C6 on C7 equatorial; B11 on C10 equatorial | 0.000 |
| 2 | C9-C10-B11-O12 13°; C10-B11-O12-H30 179°; C10-B11-O13-H31 -178°; C1 on C2 axial; C14 on C2 equatorial; C8 on C7 equatorial; C1 on C2 axial; C3 on C2 equatorial; C6 on C7 equatorial; B11 on C10 equatorial | 0.103 |
| 3 | C9-C10-B11-O12 -66°; C10-B11-O12-H30 178°; C10-B11-O13-H31 -178°; C1 on C2 axial; C14 on C2 equatorial; C8 on C7 equatorial; C1 on C2 axial; C3 on C2 equatorial; C6 on C7 equatorial; B11 on C10 equatorial | 0.107 |
| 4 | C9-C10-B11-O12 -140°; C10-B11-O12-H30 -177°; C10-B11-O13-H31 178°; C1 on C2 axial; C14 on C2 equatorial; C8 on C7 equatorial; C1 on C2 axial; C3 on C2 equatorial; C6 on C7 equatorial; B11 on C10 equatorial | 0.108 |
| 5 | C9-C10-B11-O12 131°; C10-B11-O12-H30 -1°; C10-B11-O13-H31 -179° | 0.160 |